**Reaction enthalpies from bond strengths (computed, isolated molecules, 298.15 K, bond dissociation enthalpies in kcal/mol, from a machine-learned potential, ±0.5 kcal/mol)**

N#Cc1cnc(O)cn1 + C → COc1cnc(C#N)cn1 + [H][H]
Broken: O-H in N#Cc1cnc(O)cn1 97.8, C-H in C 104.7
Formed: O-C in COc1cnc(C#N)cn1 75.4, H-H in [H][H] 104.1
ΔH = 202.5 - 179.5 = 23.0 kcal/mol

NCC(=O)Cl + O → O=C(Cl)CO + N
Broken: C-N in NCC(=O)Cl 82.5, O-H in O 118.6
Formed: C-O in O=C(Cl)CO 89.3, N-H in N 107.2
ΔH = 201.1 - 196.5 = 4.6 kcal/mol